Calculated geometry and vibrations (isolated molecules, Å, at the energy minimum):

C=CC[C@H]1O[C@@H]1C(F)F, C6H8F2O:

17
C=CC[C@H]1O[C@@H]1C(F)F C6H8F2O
H -0.878 -2.666 -3.054
H -1.744 -1.557 -1.068
H 0.082 3.027 0.589
H 1.246 -1.292 -0.358
C 0.033 1.006 1.350
C -0.211 -2.279 -2.297
F -0.189 2.993 2.560
H 0.246 0.412 2.231
C -0.676 -1.673 -1.206
H -0.030 -1.590 0.829
F 1.735 2.573 1.620
H 0.852 -2.406 -2.458
C 0.391 2.452 1.461
C -0.022 0.369 0.038
H 0.192 0.980 -0.833
O -1.222 0.758 0.722
C 0.195 -1.109 -0.125

Frequencies (harmonic, cm-1): 47, 68, 96, 133, 154, 278, 332, 381, 435, 473, 546, 594, 679, 804, 925, 938, 944, 964, 1025, 1048, 1098, 1108, 1120, 1146, 1177, 1194, 1261, 1269, 1309, 1321, 1337, 1377, 1431, 1459, 1474, 1534, 1696, 3039, 3090, 3108, 3128, 3144, 3152, 3162, 3239
Zero-point energy: 83.3 kcal/mol
Entropy at 298.15 K (vibrations below 60 cm^-1 counted as 60): 401.4 J/(mol K)
Rotational constants (GHz): 4.879, 0.662, 0.612

C=CC[C@H]1O[C@@H]1C(N)=O, C6H9NO2:

18
C=CC[C@H]1O[C@@H]1C(N)=O C6H9NO2
O -0.551 1.210 0.541
C 0.228 -0.164 -1.385
H 0.597 -0.550 0.758
C -1.475 0.116 0.549
H 3.525 0.348 -2.395
O -2.755 -1.260 1.985
H 1.623 1.538 -1.456
H -1.465 -0.160 3.859
C -1.890 -0.410 1.890
H -0.619 0.913 2.779
N -1.195 0.104 2.930
H -0.573 0.325 -1.944
C 1.544 0.483 -1.690
H 2.540 -1.214 -2.443
H -2.276 0.168 -0.177
H 0.250 -1.216 -1.677
C 2.592 -0.161 -2.201
C -0.100 -0.071 0.078

Frequencies (harmonic, cm-1): 55, 67, 101, 136, 182, 283, 307, 360, 408, 470, 498, 566, 612, 660, 757, 798, 903, 926, 930, 944, 982, 1026, 1056, 1100, 1108, 1147, 1177, 1245, 1268, 1311, 1323, 1347, 1406, 1458, 1474, 1491, 1608, 1695, 1777, 3041, 3092, 3135, 3144, 3162, 3175, 3238, 3597, 3738
Zero-point energy: 91.9 kcal/mol
Entropy at 298.15 K (vibrations below 60 cm^-1 counted as 60): 403.3 J/(mol K)
Rotational constants (GHz): 4.667, 0.722, 0.690

C=CC[C@H]1O[C@H]1CC, C7H12O:

20
C=CC[C@H]1O[C@H]1CC C7H12O
H 1.447 -1.031 -2.860
C 0.565 0.697 -0.936
H -1.235 -0.085 -1.725
H 0.418 -1.248 1.036
H -0.198 -1.296 -0.983
H -0.134 -1.539 -3.460
H -0.602 0.454 3.972
C 0.371 -0.261 1.495
O 1.865 0.366 -0.424
H -1.797 -0.004 1.191
H 0.377 0.140 -3.628
C -0.196 -0.406 -1.610
C -1.023 0.045 1.950
H -2.372 0.615 3.465
H 1.049 -0.268 2.350
H 0.555 1.642 -1.473
C 0.407 -0.730 -2.972
H 1.007 1.753 0.920
C -1.351 0.392 3.193
C 0.846 0.764 0.500

Frequencies (harmonic, cm-1): 47, 68, 87, 184, 195, 232, 308, 379, 449, 482, 539, 644, 756, 819, 828, 924, 941, 952, 965, 1012, 1022, 1056, 1059, 1120, 1155, 1182, 1199, 1249, 1294, 1300, 1315, 1330, 1347, 1416, 1420, 1460, 1482, 1496, 1505, 1509, 1521, 1694, 3040, 3042, 3053, 3091, 3102, 3105, 3120, 3125, 3128, 3142, 3150, 3237
Zero-point energy: 110.5 kcal/mol
Entropy at 298.15 K (vibrations below 60 cm^-1 counted as 60): 394.5 J/(mol K)
Rotational constants (GHz): 4.341, 1.038, 0.910

C=CC[C@H]1O[C@H]1CC(=O)O, C7H10O3:

20
C=CC[C@H]1O[C@H]1CC(=O)O C7H10O3
C 0.661 0.134 1.351
O 1.826 -1.611 -0.037
C -1.429 -0.652 -1.671
H 0.931 2.421 2.851
H -0.621 1.616 0.334
C -0.445 -1.590 -1.031
H 1.318 0.131 2.222
O -2.639 -1.227 -1.813
C 0.269 2.517 2.000
H -0.199 3.477 1.839
H 2.269 0.455 -0.096
C 1.462 -0.234 0.133
H -0.104 -0.623 1.528
H 1.389 -0.842 -1.960
C 0.037 1.488 1.187
O -1.201 0.479 -2.014
H -0.803 -1.834 -0.032
H -3.212 -0.562 -2.214
C 0.940 -1.015 -0.989
H -0.449 -2.526 -1.590

Frequencies (harmonic, cm-1): 31, 47, 63, 85, 140, 226, 258, 353, 395, 424, 465, 496, 558, 636, 642, 666, 810, 841, 900, 925, 942, 949, 984, 1030, 1050, 1061, 1112, 1163, 1174, 1187, 1225, 1248, 1298, 1304, 1316, 1333, 1402, 1431, 1460, 1466, 1497, 1518, 1695, 1814, 3049, 3072, 3092, 3117, 3127, 3142, 3144, 3157, 3236, 3771
Zero-point energy: 102.2 kcal/mol
Entropy at 298.15 K (vibrations below 60 cm^-1 counted as 60): 427.2 J/(mol K)
Rotational constants (GHz): 1.700, 0.917, 0.670

C=CC[C@H]1O[C@H]1CC(C)=O, C8H12O2:

22
C=CC[C@H]1O[C@H]1CC(C)=O C8H12O2
C -0.905 0.581 1.627
H 1.302 -0.593 0.508
C 0.298 1.223 1.093
H 1.529 -1.168 -2.040
C -1.853 -1.263 0.189
O 0.625 1.665 -1.615
H 2.072 0.180 -3.062
C 1.272 0.745 -1.164
H -2.510 -0.817 -1.754
O 0.188 0.925 2.490
H 2.343 0.799 0.660
H -1.844 -1.188 2.316
H -2.198 -2.289 0.123
C 1.351 0.480 0.326
C -2.030 -0.455 -0.856
C 2.037 -0.202 -2.047
C -1.200 -0.884 1.487
H -1.705 0.576 -0.852
H 0.234 2.280 0.863
H -1.775 1.216 1.756
H -0.276 -1.451 1.617
H 3.045 -0.362 -1.664

Frequencies (harmonic, cm-1): 29, 55, 77, 124, 134, 151, 209, 274, 343, 354, 424, 461, 485, 555, 591, 614, 793, 833, 840, 882, 933, 952, 964, 976, 1009, 1031, 1054, 1087, 1110, 1138, 1184, 1193, 1230, 1239, 1294, 1330, 1340, 1365, 1397, 1425, 1459, 1462, 1474, 1486, 1494, 1518, 1691, 1773, 3033, 3038, 3042, 3070, 3102, 3113, 3128, 3147, 3156, 3158, 3164, 3241
Zero-point energy: 116.1 kcal/mol
Entropy at 298.15 K (vibrations below 60 cm^-1 counted as 60): 434.0 J/(mol K)
Rotational constants (GHz): 1.690, 1.046, 0.794

C=CC[C@H]1O[C@@H]1CCO, C7H12O2:

21
C=CC[C@H]1O[C@@H]1CCO C7H12O2
H -2.902 0.023 -2.771
H 2.278 0.816 -0.542
C -2.502 -0.917 -2.416
H -1.588 -1.984 -0.869
H -2.382 0.987 -0.610
H -0.270 -0.918 1.750
C 0.300 -0.219 1.145
H 1.599 2.077 1.344
H 1.998 -1.384 0.653
C -0.433 0.434 0.062
H -2.349 -0.158 0.730
H 0.130 0.810 -0.785
H 2.124 -0.534 2.188
C 1.790 -0.434 1.154
H -2.546 -1.763 -3.086
O -0.171 1.138 1.286
C 2.598 0.674 0.496
C -1.983 -1.027 -1.194
C -1.874 0.104 -0.218
O 2.536 1.889 1.214
H 3.646 0.385 0.470

Frequencies (harmonic, cm-1): 31, 62, 88, 134, 202, 224, 302, 338, 386, 439, 486, 577, 589, 646, 787, 827, 882, 928, 932, 945, 959, 1006, 1021, 1048, 1081, 1120, 1137, 1152, 1178, 1230, 1242, 1261, 1293, 1318, 1332, 1369, 1387, 1405, 1457, 1460, 1475, 1491, 1514, 1528, 1696, 3006, 3035, 3042, 3085, 3092, 3099, 3117, 3142, 3143, 3151, 3239, 3763
Zero-point energy: 114.2 kcal/mol
Entropy at 298.15 K (vibrations below 60 cm^-1 counted as 60): 409.4 J/(mol K)
Rotational constants (GHz): 3.679, 0.738, 0.711